Computed reaction enthalpies from bond strengths (isolated molecules, 298.15 K, bond dissociation enthalpies in kcal/mol, from a machine-learned potential, ±0.6 kcal/mol)

O=C(O)c1cccc(C(=O)OCCO)c1 + C -> Cc1cccc(C(=O)O)c1 + O=COCCO: ΔH 9.5 kcal/mol
  broken: C-C in O=C(O)c1cccc(C(=O)OCCO)c1 107.6, C-H in C 104.7
  formed: C-C in Cc1cccc(C(=O)O)c1 103.7, C-H in O=COCCO 99.1